Calculated bonds broken and formed (isolated molecules, 298.15 K, bond dissociation enthalpies in kcal/mol, from a machine-learned potential, ±0.5 kcal/mol)

CC(C)CC(=O)SCS + C → CCSC(=O)CC(C)C + S
Broken: C-S in CC(C)CC(=O)SCS 68.6, C-H in C 104.7
Formed: C-C in CCSC(=O)CC(C)C 84.5, S-H in S 90.9
ΔH = 173.3 - 175.4 = -2.1 kcal/mol

CC(C)CC(=O)SCc1ccccc1 + ClCl → CC(C)CC(=O)SC(Cl)c1ccccc1 + Cl
Broken: C-H in CC(C)CC(=O)SCc1ccccc1 85.1, Cl-Cl in ClCl 57.8
Formed: C-Cl in CC(C)CC(=O)SC(Cl)c1ccccc1 65.5, H-Cl in Cl 103.0
ΔH = 142.9 - 168.5 = -25.6 kcal/mol

CC(C)CSC(=O)CC1CCC1 + [H][H] → CCC + CSC(=O)CC1CCC1
Broken: C-C in CC(C)CSC(=O)CC1CCC1 83.0, H-H in [H][H] 104.1
Formed: C-H in CCC 98.4, C-H in CSC(=O)CC1CCC1 95.5
ΔH = 187.1 - 193.9 = -6.8 kcal/mol

CCC(=O)SCc1ccc(C#N)cc1 + ClCl → CC(Cl)C(=O)SCc1ccc(C#N)cc1 + Cl
Broken: C-H in CCC(=O)SCc1ccc(C#N)cc1 91.7, Cl-Cl in ClCl 57.8
Formed: C-Cl in CC(Cl)C(=O)SCc1ccc(C#N)cc1 71.8, H-Cl in Cl 103.0
ΔH = 149.5 - 174.8 = -25.3 kcal/mol

CCCC(=O)SC + CCl → CSC(=O)CC(C)C + Cl
Broken: C-H in CCCC(=O)SC 98.7, C-Cl in CCl 83.6
Formed: C-C in CSC(=O)CC(C)C 88.6, H-Cl in Cl 103.0
ΔH = 182.3 - 191.6 = -9.3 kcal/mol